Bond dissociation enthalpies of CC(=O)OCCCCC[N+](=O)[O-] (calculated, isolated molecules, 298.15 K, from a machine-learned potential, ±0.02 eV):

| bond | radicals formed | bond dissociation enthalpy (eV) |
| --- | --- | --- |
| C-N | [CH2]CCCCOC(C)=O + O=[N+][O-] | 2.708 |
| C-C | [CH2]OC(C)=O + [CH2]CCC[N+](=O)[O-] | 3.879 |
| C-O | CC([O])=O + [CH2]CCCC[N+](=O)[O-] | 3.887 |
| C-C | [CH2]COC(C)=O + [CH2]CC[N+](=O)[O-] | 3.934 |
| C-C | [CH2]CCCOC(C)=O + [CH2][N+](=O)[O-] | 3.942 |
| C-C | [CH2]CCOC(C)=O + [CH2]C[N+](=O)[O-] | 3.949 |
| C-C | [CH3] + O=[C]OCCCCC[N+](=O)[O-] | 4.102 |
| C-H | CC(=O)OCCCC[CH][N+](=O)[O-] + [H] | 4.198 |
| C-H | CC(=O)O[CH]CCCC[N+](=O)[O-] + [H] | 4.231 |
| C-H | CC(=O)OCCC[CH]C[N+](=O)[O-] + [H] | 4.264 |
| C-H | CC(=O)OCC[CH]CC[N+](=O)[O-] + [H] | 4.303 |
| C-H | CC(=O)OC[CH]CCC[N+](=O)[O-] + [H] | 4.310 |
| C-H | [CH2]C(=O)OCCCCC[N+](=O)[O-] + [H] | 4.319 |
| C-O | C[C]=O + [O]CCCCC[N+](=O)[O-] | 4.323 |